Reaction enthalpies from bond strengths (computed, isolated molecules, 298.15 K, bond dissociation enthalpies in kJ/mol, from a machine-learned potential, ±3 kJ/mol):

CP(CCCO)C1Cc2cnncc21 + Cl (hydrogen chloride) → CP(CCCO)C1c2cnncc2C1Cl + [H][H] (hydrogen)
Broken: C-H in CP(CCCO)C1Cc2cnncc21 391.4, Cl-H in Cl (hydrogen chloride) 431.1
Formed: C-Cl in CP(CCCO)C1c2cnncc2C1Cl 316.0, H-H in [H][H] (hydrogen) 435.4
ΔH = 822.5 - 751.4 = 71.1 kJ/mol